## Reaction enthalpies from bond strengths (calculated, gas phase, 298.15 K, bond dissociation enthalpies in kJ/mol, ±2 kJ/mol)

CC(=O)OCNS(=O)(=O)CCN + Cl (hydrogen chloride) -> CC(=O)OCNS(=O)(=O)CCl + CN (methylamine)
Broken: C-C in CC(=O)OCNS(=O)(=O)CCN 349.5, Cl-H in Cl (hydrogen chloride) 431.1
Formed: C-Cl in CC(=O)OCNS(=O)(=O)CCl 339.4, C-H in CN (methylamine) 387.8
ΔH = 780.6 - 727.2 = 53.4 kJ/mol

O=C(CO)Nc1cccc(O)c1 + C (methane) -> Cc1cccc(O)c1 + NC(=O)CO
Broken: C-N in O=C(CO)Nc1cccc(O)c1 467.2, C-H in C (methane) 438.0
Formed: C-C in Cc1cccc(O)c1 431.8, N-H in NC(=O)CO 473.4
ΔH = 905.2 - 905.2 = 0.0 kJ/mol

CC(=O)c1cc(Cl)no1 + [H][H] (hydrogen) -> O=Cc1cc(Cl)no1 + C (methane)
Broken: C-C in CC(=O)c1cc(Cl)no1 373.5, H-H in [H][H] (hydrogen) 435.4
Formed: C-H in O=Cc1cc(Cl)no1 387.7, C-H in C (methane) 438.0
ΔH = 808.9 - 825.7 = -16.8 kJ/mol